Calculated bond strengths (isolated molecules, 298.15 K, machine-learned potential, ±0.02 eV)

**C=C(CN)COC=CBr**

bond	radicals formed	bond dissociation enthalpy (eV)
C-H	[CH]=C(CN)COC=CBr + hydrogen atom ([H])	4.844
C-H	C=C(CN)COC=[C]Br + hydrogen atom ([H])	4.781
C-H	C=C(CN)CO[C]=CBr + hydrogen atom ([H])	4.586
N-H	C=C(C[NH])COC=CBr + hydrogen atom ([H])	4.330
C-O	C=C(CN)C[O] + [CH]=CBr	4.235
C-C	C=[C]CN + [CH2]OC=CBr	4.210
C-C	C=[C]COC=CBr + [CH2]N	4.036
C-H	C=C([CH]OC=CBr)CN + hydrogen atom ([H])	3.669
C-Br	[CH]=COCC(=C)CN + bromine atom ([Br])	3.471
C-H	C=C([CH]N)COC=CBr + hydrogen atom ([H])	3.421
C-N	[CH2]C(=C)COC=CBr + amino radical ([NH2])	3.157
C-O	[CH2]C(=C)CN + [O]C=CBr	2.092

**C=C(CN)COC=CC(C)=O**

bond	radicals formed	bond dissociation enthalpy (eV)
C-H	C=C(CN)COC=[C]C(C)=O + hydrogen atom ([H])	4.908
C-H	[CH]=C(CN)COC=CC(C)=O + hydrogen atom ([H])	4.871
C-H	C=C(CN)CO[C]=CC(C)=O + hydrogen atom ([H])	4.754
C-O	C=C(CN)C[O] + [CH]=CC(C)=O	4.434
N-H	C=C(C[NH])COC=CC(C)=O + hydrogen atom ([H])	4.351
C-C	[CH]=COCC(=C)CN + acetyl radical (C[C]=O)	4.316
C-C	C=[C]CN + [CH2]OC=CC(C)=O	4.247
C-H	[CH2]C(=O)C=COCC(=C)CN + hydrogen atom ([H])	4.200
C-C	C=[C]COC=CC(C)=O + [CH2]N	4.078
C-H	C=C([CH]OC=CC(C)=O)CN + hydrogen atom ([H])	3.699
C-C	C=C(CN)COC=C[C]=O + methyl radical ([CH3])	3.590
C-H	C=C([CH]N)COC=CC(C)=O + hydrogen atom ([H])	3.458
C-N	[CH2]C(=C)COC=CC(C)=O + amino radical ([NH2])	3.176
C-O	[CH2]C(=C)CN + CC(=O)C=C[O]	2.331

**C=C(CN)COC=CC1CCC1**

bond	radicals formed	bond dissociation enthalpy (eV)
C-H	[CH]=C(CN)COC=CC1CCC1 + hydrogen atom ([H])	4.865
C-H	C=C(CN)COC=[C]C1CCC1 + hydrogen atom ([H])	4.753
C-H	C=C(CN)CO[C]=CC1CCC1 + hydrogen atom ([H])	4.720
C-C	[CH]=COCC(=C)CN + [CH]1CCC1	4.468
C-H	C=C(CN)COC=CC1[CH]CC1 + hydrogen atom ([H])	4.405
N-H	C=C(C[NH])COC=CC1CCC1 + hydrogen atom ([H])	4.360
C-H	C=C(CN)COC=CC1C[CH]C1 + hydrogen atom ([H])	4.353
C-O	C=C(CN)C[O] + [CH]=CC1CCC1	4.331
C-C	C=[C]CN + [CH2]OC=CC1CCC1	4.194
C-C	C=[C]COC=CC1CCC1 + [CH2]N	4.065
C-H	C=C(CN)COC=C[C]1CCC1 + hydrogen atom ([H])	3.704
C-H	C=C([CH]OC=CC1CCC1)CN + hydrogen atom ([H])	3.642
C-H	C=C([CH]N)COC=CC1CCC1 + hydrogen atom ([H])	3.444
C-N	[CH2]C(=C)COC=CC1CCC1 + amino radical ([NH2])	3.157
C-O	[CH2]C(=C)CN + [O]C=CC1CCC1	2.110